Computed bond dissociation enthalpy by substituent (gas phase, 298.15 K, ±2 kJ/mol)

{"substituent": "amino", "molecule": "C=C(C)c1ccc(N)cc1", "product": "C=C(C)c1c[c]c(N)cc1 + [H]", "bond_dissociation_enthalpy_kj_per_mol": 473.2}
{"substituent": "mercapto", "molecule": "C=C(C)c1ccc(S)cc1", "product": "C=C(C)c1c[c]c(S)cc1 + [H]", "bond_dissociation_enthalpy_kj_per_mol": 471.3}
{"substituent": "cyano", "molecule": "C=C(C)c1ccc(C#N)cc1", "product": "C=C(C)c1c[c]c(C#N)cc1 + [H]", "bond_dissociation_enthalpy_kj_per_mol": 478.4}
{"substituent": "acetamido", "molecule": "C=C(C)c1ccc(NC(C)=O)cc1", "product": "C=C(C)c1c[c]c(NC(C)=O)cc1 + [H]", "bond_dissociation_enthalpy_kj_per_mol": 471.5}
{"substituent": "propargyl", "molecule": "C#CCc1ccc(C(=C)C)cc1", "product": "C#CCc1[c]cc(C(=C)C)cc1 + [H]", "bond_dissociation_enthalpy_kj_per_mol": 471.9}
{"substituent": "2-furyl", "molecule": "C=C(C)c1ccc(-c2ccco2)cc1", "product": "C=C(C)c1c[c]c(-c2ccco2)cc1 + [H]", "bond_dissociation_enthalpy_kj_per_mol": 475.7}
{"substituent": "methoxy", "molecule": "C=C(C)c1ccc(OC)cc1", "product": "C=C(C)c1c[c]c(OC)cc1 + [H]", "bond_dissociation_enthalpy_kj_per_mol": 470.0}
{"substituent": "methylthio", "molecule": "C=C(C)c1ccc(SC)cc1", "product": "C=C(C)c1c[c]c(SC)cc1 + [H]", "bond_dissociation_enthalpy_kj_per_mol": 473.2}
{"substituent": "trifluoromethyl", "molecule": "C=C(C)c1ccc(C(F)(F)F)cc1", "product": "C=C(C)c1c[c]c(C(F)(F)F)cc1 + [H]", "bond_dissociation_enthalpy_kj_per_mol": 476.8}

{"substituent": "ethyl", "molecule": "CCCc1cccc(C=[N+]=[N-])c1", "product": "CCCc1c[c]cc(C=[N+]=[N-])c1 + [H]", "bond_dissociation_enthalpy_kj_per_mol": 470.5}
{"substituent": "methoxycarbonyl", "molecule": "COC(=O)Cc1cccc(C=[N+]=[N-])c1", "product": "COC(=O)Cc1c[c]cc(C=[N+]=[N-])c1 + [H]", "bond_dissociation_enthalpy_kj_per_mol": 471.4}
{"substituent": "tert-butyl", "molecule": "CC(C)(C)Cc1cccc(C=[N+]=[N-])c1", "product": "CC(C)(C)Cc1c[c]cc(C=[N+]=[N-])c1 + [H]", "bond_dissociation_enthalpy_kj_per_mol": 470.4}
{"substituent": "H", "molecule": "Cc1cccc(C=[N+]=[N-])c1", "product": "Cc1c[c]cc(C=[N+]=[N-])c1 + [H]", "bond_dissociation_enthalpy_kj_per_mol": 470.6}
{"substituent": "cyano", "molecule": "N#CCc1cccc(C=[N+]=[N-])c1", "product": "N#CCc1c[c]cc(C=[N+]=[N-])c1 + [H]", "bond_dissociation_enthalpy_kj_per_mol": 472.6}
{"substituent": "methoxy", "molecule": "COCc1cccc(C=[N+]=[N-])c1", "product": "COCc1c[c]cc(C=[N+]=[N-])c1 + [H]", "bond_dissociation_enthalpy_kj_per_mol": 470.9}
{"substituent": "methylsulfonyl", "molecule": "CS(=O)(=O)Cc1cccc(C=[N+]=[N-])c1", "product": "CS(=O)(=O)Cc1c[c]cc(C=[N+]=[N-])c1 + [H]", "bond_dissociation_enthalpy_kj_per_mol": 472.4}
{"substituent": "ethynyl", "molecule": "C#CCc1cccc(C=[N+]=[N-])c1", "product": "C#CCc1c[c]cc(C=[N+]=[N-])c1 + [H]", "bond_dissociation_enthalpy_kj_per_mol": 471.3}

{"substituent": "2-hydroxyethyl", "molecule": "OCCC(Cl)CO", "product": "OC[CH]CCO + [Cl]", "bond_dissociation_enthalpy_kj_per_mol": 359.2}
{"substituent": "4-methylphenyl", "molecule": "Cc1ccc(C(Cl)CO)cc1", "product": "Cc1ccc([CH]CO)cc1 + [Cl]", "bond_dissociation_enthalpy_kj_per_mol": 313.6}
{"substituent": "carboxymethyl", "molecule": "O=C(O)CC(Cl)CO", "product": "O=C(O)C[CH]CO + [Cl]", "bond_dissociation_enthalpy_kj_per_mol": 350.8}
{"substituent": "fluoromethyl", "molecule": "OCC(Cl)CF", "product": "OC[CH]CF + [Cl]", "bond_dissociation_enthalpy_kj_per_mol": 359.9}
{"substituent": "fluoro", "molecule": "OCC(F)Cl", "product": "OC[CH]F + [Cl]", "bond_dissociation_enthalpy_kj_per_mol": 361.6}
{"substituent": "formyl", "molecule": "O=CC(Cl)CO", "product": "O=C[CH]CO + [Cl]", "bond_dissociation_enthalpy_kj_per_mol": 313.8}
{"substituent": "trifluoromethoxy", "molecule": "OCC(Cl)OC(F)(F)F", "product": "OC[CH]OC(F)(F)F + [Cl]", "bond_dissociation_enthalpy_kj_per_mol": 353.4}
{"substituent": "dimethylphosphino", "molecule": "CP(C)C(Cl)CO", "product": "CP(C)[CH]CO + [Cl]", "bond_dissociation_enthalpy_kj_per_mol": 341.8}
{"substituent": "silyl", "molecule": "OCC([SiH3])Cl", "product": "OC[CH][SiH3] + [Cl]", "bond_dissociation_enthalpy_kj_per_mol": 339.8}
{"substituent": "trifluoromethyl", "molecule": "OCC(Cl)C(F)(F)F", "product": "OC[CH]C(F)(F)F + [Cl]", "bond_dissociation_enthalpy_kj_per_mol": 350.0}
{"substituent": "2-thienyl", "molecule": "OCC(Cl)c1cccs1", "product": "OC[CH]c1cccs1 + [Cl]", "bond_dissociation_enthalpy_kj_per_mol": 296.9}
{"substituent": "carboxy", "molecule": "O=C(O)C(Cl)CO", "product": "O=C(O)[CH]CO + [Cl]", "bond_dissociation_enthalpy_kj_per_mol": 318.9}